Computed reaction thermochemistry (isolated molecules, 298.15 K, ±0.03 eV)

reaction: reaction enthalpy (eV); Gibbs energy of reaction (eV)
NCNC(=O)c1cccc(F)c1 + ClCl ⇌ NCNC(=O)c1cccc(F)c1Cl + Cl: -0.963; -0.956
NCNC(=O)c1cccc(F)c1 + O[N+](=O)[O-] ⇌ NCNC(=O)c1ccc([N+](=O)[O-])c(F)c1 + O: -0.970; -0.908
NCNC(=O)c1cccc(F)c1 + ClCl ⇌ NCNC(=O)c1ccc(Cl)c(F)c1 + Cl: -1.154; -1.127
NCNC(=O)c1cccc(F)c1 + C ⇌ Cc1cccc(F)c1 + NCNC=O: 0.346; 0.214
NCNC(=O)c1cccc(O)c1 + ClCl ⇌ NC(Cl)NC(=O)c1cccc(O)c1 + Cl: -1.336; -1.314
NCNC(=O)c1cccc(O)c1 + ClCl ⇌ NCNC(=O)c1cc(O)cc(Cl)c1 + Cl: -1.220; -1.198
NCNC(=O)c1cccc(O)c1 + O[N+](=O)[O-] ⇌ NCNC(=O)c1cccc(O)c1[N+](=O)[O-] + O: -1.136; -1.051
NCNC(=O)c1cccc(O)c1 + ClCl ⇌ NCNC(=O)c1ccc(Cl)c(O)c1 + Cl: -1.298; -1.265
NCc1cccc(C(=O)NCBr)c1 + ClCl ⇌ NCc1cccc(C(=O)NCBr)c1Cl + Cl: -1.129; -1.084
NCc1cccc(C(=O)NCBr)c1 + O[N+](=O)[O-] ⇌ NCc1cccc(C(=O)NCBr)c1[N+](=O)[O-] + O: -1.049; -0.967
NCc1cccc(C(=O)NCBr)c1 + N ⇌ NCNC(=O)c1cccc(CN)c1 + Br: 0.085; 0.100
NCc1cccc(C(=O)NCBr)c1 + O ⇌ NCBr + NCc1cccc(C(=O)O)c1: 0.052; -0.020
NCc1cccc(C(=O)NCC2CC2)c1 + C ⇌ CN + Cc1cccc(C(=O)NCC2CC2)c1: 0.180; 0.076
NCc1cccc(C(=O)NCC2CC2)c1 + ClCl ⇌ NCc1cccc(C(=O)NC(Cl)C2CC2)c1 + Cl: -1.379; -1.349
NCc1cccc(C(=O)NCC2CC2)c1 + C ⇌ CC1CC1 + CNC(=O)c1cccc(CN)c1: 0.204; 0.075
NCc1cccc(C(=O)NCC2CC2)c1 + O ⇌ NCC1CC1 + NCc1cccc(C(=O)O)c1: 0.243; 0.169
NCc1cccc(C(=O)NCCO)c1 ⇌ C=CNC(=O)c1cccc(CN)c1 + O: 0.306; -0.195
NCc1cccc(C(=O)NCCO)c1 + ClCl ⇌ NCc1ccc(Cl)c(C(=O)NCCO)c1 + Cl: -1.122; -1.110
NCc1cccc(C(=O)NCCO)c1 + ClCl ⇌ NC(Cl)c1cccc(C(=O)NCCO)c1 + Cl: -1.422; -1.378
NCc1cccc(C(=O)NCCO)c1 + C ⇌ CCNC(=O)c1cccc(CN)c1 + CO: 0.325; 0.204
NCc1cccc(C(=O)NCO)c1 + O[N+](=O)[O-] ⇌ NCc1ccc([N+](=O)[O-])c(C(=O)NCO)c1 + O: -1.073; -1.015
NCc1cccc(C(=O)NCO)c1 ⇌ NCc1cccc(C(=O)NC=O)c1 + [H][H]: 0.450; 0.067
NCc1cccc(C(=O)NCO)c1 + ClCl ⇌ NCc1ccc(Cl)c(C(=O)NCO)c1 + Cl: -1.156; -1.127
NCc1cccc(C(=O)NCO)c1 + ClCl ⇌ NC(Cl)c1cccc(C(=O)NCO)c1 + Cl: -1.458; -1.404
Nc1cccc(C(=O)NCC2CC2)c1 + C ⇌ CC1CC1 + CNC(=O)c1cccc(N)c1: 0.214; 0.085
Nc1cccc(C(=O)NCC2CC2)c1 + ClCl ⇌ Nc1cccc(C(=O)NCC2CC2)c1Cl + Cl: -1.190; -1.155
Nc1cccc(C(=O)NCC2CC2)c1 + O ⇌ NCC1CC1 + Nc1cccc(C(=O)O)c1: 0.254; 0.176
Nc1cccc(C(=O)NCC2CC2)c1 + ClCl ⇌ Nc1cc(C(=O)NCC2CC2)ccc1Cl + Cl: -1.323; -1.305
Nc1cccc(C(=O)NCCO)c1 + C ⇌ CCO + CNC(=O)c1cccc(N)c1: 0.277; 0.130
Nc1cccc(C(=O)NCCO)c1 + ClCl ⇌ Nc1cc(Cl)cc(C(=O)NCCO)c1 + Cl: -1.271; -1.248
Nc1cccc(C(=O)NCCO)c1 + C ⇌ Cc1cccc(N)c1 + O=CNCCO: 0.403; 0.263
Nc1cccc(C(=O)NCCO)c1 + ClCl ⇌ Nc1cccc(C(=O)NCCO)c1Cl + Cl: -1.174; -1.141
Nc1cccc(C(=O)NCF)c1 + ClCl ⇌ Nc1cc(C(=O)NCF)ccc1Cl + Cl: -1.215; -1.171
Nc1cccc(C(=O)NCF)c1 + C ⇌ Cc1cccc(N)c1 + O=CNCF: 0.407; 0.278
Nc1cccc(C(=O)NCF)c1 + O ⇌ NCF + Nc1cccc(C(=O)O)c1: 0.015; -0.033
Nc1cccc(C(=O)NCF)c1 + ClCl ⇌ Nc1cccc(C(=O)NC(F)Cl)c1 + Cl: -1.279; -1.249
Nc1cccc(C(=O)NC[N+](=O)[O-])c1 + 3 [H][H] ⇌ NCNC(=O)c1cccc(N)c1 + 2 O: -4.607; -4.471
Nc1cccc(C(=O)NC[N+](=O)[O-])c1 + O ⇌ NC[N+](=O)[O-] + Nc1cccc(C(=O)O)c1: 0.156; 0.070
Nc1cccc(C(=O)NC[N+](=O)[O-])c1 + O[N+](=O)[O-] ⇌ Nc1cc(C(=O)NC[N+](=O)[O-])cc([N+](=O)[O-])c1 + O: -1.294; -1.226
Nc1cccc(C(=O)NC[N+](=O)[O-])c1 + ClCl ⇌ Nc1cc(C(=O)NC[N+](=O)[O-])ccc1Cl + Cl: -1.307; -1.274
O=C(NCBr)c1cccc(C(F)(F)F)c1 + O[N+](=O)[O-] ⇌ O=C(NCBr)c1cccc(C(F)(F)F)c1[N+](=O)[O-] + O: -0.824; -0.742
O=C(NCBr)c1cccc(C(F)(F)F)c1 + C ⇌ Cc1cccc(C(F)(F)F)c1 + O=CNCBr: 0.370; 0.210
O=C(NCBr)c1cccc(C(F)(F)F)c1 + C ⇌ Cc1cccc(C(=O)NCBr)c1 + FC(F)F: 0.180; 0.064
O=C(NCBr)c1cccc(C(F)(F)F)c1 + O[N+](=O)[O-] ⇌ O=C(NCBr)c1ccc([N+](=O)[O-])c(C(F)(F)F)c1 + O: -0.892; -0.816
O=C(NCBr)c1cccc(Cc2ccccc2)c1 + C ⇌ Cc1cccc(Cc2ccccc2)c1 + O=CNCBr: 0.470; 0.293
O=C(NCBr)c1cccc(Cc2ccccc2)c1 + O ⇌ NCBr + O=C(O)c1cccc(Cc2ccccc2)c1: 0.067; -0.020
O=C(NCBr)c1cccc(Cc2ccccc2)c1 + C ⇌ Cc1cccc(C(=O)NCBr)c1 + Cc1ccccc1: 0.144; -0.044
O=C(NCBr)c1cccc(Cc2ccccc2)c1 + O[N+](=O)[O-] ⇌ O=C(NCBr)c1cc(Cc2ccccc2)cc([N+](=O)[O-])c1 + O: -1.262; -1.189